Computed bond dissociation enthalpies of N#CC1CCN(S)CC1 (isolated molecules, 298.15 K, machine-learned potential, ±0.02 eV)

bond: radicals formed; bond dissociation enthalpy (eV)
C-C: [C]#N + SN1CC[CH]CC1; 5.205
C-H: N#CC1[CH]CN(S)CC1 + [H]; 4.418
C-H: N#CC1C[CH]N(S)CC1 + [H]; 4.073
C-H: N#C[C]1CCN(S)CC1 + [H]; 3.947
S-H: N#CC1CCN([S])CC1 + [H]; 3.072
N-S: N#CC1CC[N]CC1 + [SH]; 2.746